## Calculated geometry (isolated molecules, Å, at the energy minimum)

35
C12H11F3N8O
C -3.19 -0.32 3.59
N 0.99 0.28 0.47
H -4.01 -0.70 4.19
N 2.86 0.51 -0.84
C -0.38 0.12 0.60
H 5.42 0.56 -2.63
N -2.21 -0.37 1.35
H 3.34 1.81 3.58
C 1.50 0.24 -0.69
C -0.11 0.47 -4.26
C 3.60 1.26 1.40
H -3.23 -2.84 1.20
H -3.99 -2.85 2.79
N 3.43 0.31 -2.06
H -4.19 -0.61 1.69
F 0.70 -0.38 -4.90
H -2.25 -0.59 4.06
C 4.69 0.62 -1.85
C 3.82 0.93 0.04
H -2.23 -2.75 2.65
F -0.30 1.52 -5.07
C -3.17 -2.44 2.21
H -3.27 0.77 3.55
N -2.46 0.27 0.23
N -0.93 -0.49 1.64
N -1.30 0.59 -0.27
C -3.28 -0.92 2.20
N 4.98 1.00 -0.58
F -1.28 -0.13 -4.09
C 3.47 1.56 2.56
C 0.79 -0.16 -1.99
H -0.22 1.62 -2.48
O 0.51 -1.32 -2.13
H 1.40 1.49 -3.18
C 0.49 0.95 -2.96

Structure: C#Cc1ncnn1/C(=N/c1nnn(C(C)C)n1)C(=O)CC(F)(F)F

40
C13H16N6O3SSi
H -3.16 2.20 -2.28
H -2.66 -3.95 -0.94
H -0.09 2.65 -2.54
H -2.12 -1.41 -4.30
H -0.23 2.50 -4.30
H -3.37 1.95 -4.01
H 0.89 1.47 -3.41
C -1.39 -0.63 -4.50
C -3.18 -3.62 -0.04
N -0.40 -0.70 0.39
H 1.65 0.94 0.65
H -0.40 -1.09 -4.57
N 3.23 1.41 2.78
C 3.57 0.44 6.16
H -3.58 -4.47 0.51
C 3.99 1.67 3.88
H 3.39 -0.06 7.08
C -0.09 1.94 -3.38
C 0.38 -0.62 1.58
H 1.97 -0.05 3.56
Si -1.43 0.67 -3.17
C 4.65 2.85 2.29
H -3.88 0.70 -2.88
C -1.15 -0.20 -1.53
H -3.95 -2.90 -0.27
O -0.94 -3.84 1.25
C 1.46 0.37 1.55
C 3.78 1.01 5.13
N -1.90 -1.28 -1.10
H 5.22 3.57 1.73
C -1.41 -1.56 0.08
O 0.10 -1.35 2.50
C 2.17 0.52 2.67
O -2.72 -2.38 2.19
N 4.90 2.58 3.60
N 3.66 2.18 1.75
N -0.23 0.17 -0.65
H -1.62 -0.20 -5.47
S -2.01 -2.92 1.07
C -3.12 1.46 -3.08

Structure: C#Cc1ncnn1/C=C/C(=O)n1nc([Si](C)(C)C)nc1S(C)(=O)=O

22
C10H6N6
H 1.66 -0.85 -0.74
N 2.92 0.34 1.08
C 1.51 1.71 3.01
C -2.00 -0.72 -1.87
C -2.63 0.51 -1.51
C -0.82 -1.15 -1.22
N -0.76 -3.03 -2.52
N -0.30 -0.39 -0.17
C 1.58 0.38 1.06
N -2.53 -1.46 -2.83
C 0.97 -0.36 -0.05
H -3.62 2.47 -0.96
H -0.26 1.06 1.94
C -1.87 -2.59 -3.11
C 0.82 1.06 2.01
H 3.51 2.12 3.72
C 2.90 1.63 2.98
H -2.27 -3.22 -3.89
N -0.23 -2.30 -1.55
H 1.00 2.27 3.79
N 3.58 0.97 2.05
C -3.15 1.56 -1.22

Structure: C#Cc1ncnnc1/N=C/c1cccnn1

36
C16H14FN3O2
C -2.41 -4.27 1.30
H -0.30 5.99 -1.11
C -1.85 -2.90 -0.52
H 1.76 -3.63 1.91
H -3.74 -3.96 -0.37
O 0.37 0.23 -2.74
C -1.59 -1.97 -1.70
C -0.25 -3.13 1.30
H -1.58 -2.40 -2.69
H -2.19 -1.06 -1.70
H 1.51 -1.92 1.48
N 1.34 3.45 0.43
F 0.87 -2.50 3.30
H -0.96 -4.39 2.88
H 0.81 0.03 3.38
C 0.41 0.47 -1.55
C -1.18 -3.98 1.91
C 1.06 -2.80 1.95
H 2.54 5.53 -0.60
C 1.00 2.16 0.37
H 0.97 3.08 -2.78
C -0.18 -1.74 -1.06
C 0.93 1.37 1.55
C 1.61 5.29 -1.11
O 0.12 -0.42 -0.60
H 0.65 -2.10 -1.68
N 1.34 3.87 -0.84
H -3.09 -4.93 1.82
N 0.59 6.19 -0.66
C 0.87 0.67 2.53
H 0.46 6.11 0.34
H 1.75 5.38 -2.18
C -0.62 -2.63 0.07
C 1.01 2.91 -1.72
C -2.78 -3.74 0.06
C 0.78 1.76 -0.98

Structure: C#Cc1nn(CN)cc1C(=O)O[C@@H]1Cc2cccc(CF)c21

44
C15H22N5OP
C 1.51 0.20 0.22
H 5.00 0.59 -1.12
H -1.03 0.46 3.07
C 2.32 1.32 -2.25
C 0.01 0.77 2.89
C -2.85 -1.41 -0.67
C -1.17 -0.16 -2.94
H 1.39 1.88 -2.39
H 4.55 -0.07 0.45
C 4.18 0.14 -0.55
H 2.63 0.56 2.05
H 1.10 2.17 1.71
C 0.13 0.88 0.36
C -0.96 -0.16 0.29
H 3.89 -0.79 -1.04
C 1.95 -0.21 1.66
N -4.70 -2.46 -1.34
H 2.20 0.30 -2.62
H -0.88 2.06 -1.05
H 2.51 -1.14 1.62
H 1.13 -0.88 3.41
C -1.61 -3.46 2.07
H -1.02 -3.82 2.87
H -1.32 0.50 -3.79
O -1.90 0.42 -1.85
C -0.83 2.62 0.98
N -4.22 -3.15 -0.35
C -1.83 -0.36 -0.70
H -1.88 2.32 1.08
N -0.21 2.17 -0.30
H -0.11 -0.21 -2.69
P 2.78 1.35 -0.48
C -3.07 -2.54 0.09
H -1.54 -1.16 -3.17
H 1.44 -0.70 -0.41
N 0.80 -0.43 2.56
H -1.00 -0.85 1.12
H 3.10 1.81 -2.83
N -3.88 -1.41 -1.54
H -0.72 3.69 1.19
H 0.37 1.28 3.79
C 0.13 1.66 1.68
H -4.09 -0.73 -2.24
C -2.30 -3.05 1.16

Structure: C#Cc1nn[nH]c1/C(=C/[C@@]12NC[C@H]1CNC[C@@H]2P(C)C)OC